Proton affinities (computed, isolated molecules, 298.15 K, machine-learned potential, ±0.5 kcal/mol)

Nc1ncccc1-c1ccc(F)cc1:

ion formed: atom | proton affinity (kcal/mol)
- Nc1[nH+]cccc1-c1ccc(F)cc1: N | 228.3
- [NH3+]c1ncccc1-c1ccc(F)cc1: N | 211.1

OCC(S)CO:

- OCC(S)C[OH2+]: O | 199.0
- OCC([SH2+])CO: S | 196.7

COc1cc2ccc(C(C)C)cc2o1:

- C[OH+]c1cc2ccc(C(C)C)cc2o1: O | 180.1

CP(C)(=O)CC(=O)CCO:

- CP(C)(=[OH+])CC(=O)CCO: O | 224.9

CC(C)(C)c1ncnc2ncncc12:

- CC(C)(C)c1nc[nH+]c2ncncc12: N | 219.9
- CC(C)(C)c1ncnc2[nH+]cncc12: N | 218.6
- CC(C)(C)c1[nH+]cnc2ncncc12: N | 217.0
- CC(C)(C)c1ncnc2nc[nH+]cc12: N | 213.3

Cc1ccc(CN=CC2CC2)cc1:

- Cc1ccc(C[NH+]=CC2CC2)cc1: N | 233.7

NC(=O)c1c[nH]c(C2CC2)n1:

- NC(=O)c1c[nH]c(C2CC2)[nH+]1: N | 227.9
- NC(=[OH+])c1c[nH]c(C2CC2)n1: O | 222.2

C[Si](C)(C)C1C=C1C=O:

- C[Si](C)(C)C1C=C1C=[OH+]: O | 202.0

C#Cc1ccc(N(C)C)nn1:

- C#Cc1ccc(N(C)C)n[nH+]1: N | 232.2
- C#Cc1ccc(N(C)C)[nH+]n1: N | 231.5
- C#Cc1ccc([NH+](C)C)nn1: N | 215.3

COc1ccc(CC(=O)C(=O)CCCl)cc1:

- COc1ccc(CC(=[OH+])C(=O)CCCl)cc1: O | 198.2
- COc1ccc(CC(=O)C(=[OH+])CCCl)cc1: O | 196.3
- C[OH+]c1ccc(CC(=O)C(=O)CCCl)cc1: O | 189.0